# Computed conformers (gas phase, atoms numbered as in the SMILES, hydrogens last, ±0.4 kJ/mol)

## Nc1ccc(COCOCCC(=O)O)cc1

{"conformer": "1", "shape": "H17-N1-C2-C3 157°; C4-C5-C6-O7 62°; C5-C6-O7-C8 69°; C6-O7-C8-O9 67°; O7-C8-O9-C10 76°", "relative_energy_kj_per_mol": 0.0}
{"conformer": "2", "shape": "H17-N1-C2-C3 -158°; C4-C5-C6-O7 -112°; C5-C6-O7-C8 63°; C6-O7-C8-O9 63°; O7-C8-O9-C10 65°", "relative_energy_kj_per_mol": 0.6}
{"conformer": "3", "shape": "H17-N1-C2-C3 156°; C4-C5-C6-O7 61°; C5-C6-O7-C8 170°; C6-O7-C8-O9 -167°; O7-C8-O9-C10 77°", "relative_energy_kj_per_mol": 0.9}
{"conformer": "4", "shape": "H17-N1-C2-C3 26°; C4-C5-C6-O7 113°; C5-C6-O7-C8 -62°; C6-O7-C8-O9 -63°; O7-C8-O9-C10 -65°", "relative_energy_kj_per_mol": 4.4}
{"conformer": "5", "shape": "H17-N1-C2-C3 -27°; C4-C5-C6-O7 54°; C5-C6-O7-C8 -176°; C6-O7-C8-O9 66°; O7-C8-O9-C10 64°", "relative_energy_kj_per_mol": 5.2}

## Nc1ccc(COCOCF)cc1

{"conformer": "1", "shape": "H14-N1-C2-C3 157°; C4-C5-C6-O7 120°; C5-C6-O7-C8 -64°; C6-O7-C8-O9 -67°; O7-C8-O9-C10 -68°", "relative_energy_kj_per_mol": 0.0}
{"conformer": "2", "shape": "H14-N1-C2-C3 156°; C4-C5-C6-O7 68°; C5-C6-O7-C8 95°; C6-O7-C8-O9 -63°; O7-C8-O9-C10 -65°", "relative_energy_kj_per_mol": 2.3}
{"conformer": "3", "shape": "H14-N1-C2-C3 27°; C4-C5-C6-O7 64°; C5-C6-O7-C8 61°; C6-O7-C8-O9 64°; O7-C8-O9-C10 61°", "relative_energy_kj_per_mol": 2.7}
{"conformer": "4", "shape": "H14-N1-C2-C3 -157°; C4-C5-C6-O7 72°; C5-C6-O7-C8 -176°; C6-O7-C8-O9 67°; O7-C8-O9-C10 60°", "relative_energy_kj_per_mol": 5.3}
{"conformer": "5", "shape": "H14-N1-C2-C3 157°; C4-C5-C6-O7 119°; C5-C6-O7-C8 -57°; C6-O7-C8-O9 -62°; O7-C8-O9-C10 147°", "relative_energy_kj_per_mol": 7.0}

## Nc1ccc(COCOC[SiH3])cc1

{"conformer": "1", "shape": "H14-N1-C2-C3 27°; C4-C5-C6-O7 63°; C5-C6-O7-C8 63°; C6-O7-C8-O9 63°; O7-C8-O9-C10 65°", "relative_energy_kj_per_mol": 0.0}
{"conformer": "2", "shape": "H14-N1-C2-C3 -27°; C4-C5-C6-O7 76°; C5-C6-O7-C8 177°; C6-O7-C8-O9 -68°; O7-C8-O9-C10 -66°", "relative_energy_kj_per_mol": 3.5}
{"conformer": "3", "shape": "H14-N1-C2-C3 26°; C4-C5-C6-O7 -129°; C5-C6-O7-C8 -178°; C6-O7-C8-O9 -71°; O7-C8-O9-C10 -70°", "relative_energy_kj_per_mol": 3.8}
{"conformer": "4", "shape": "H14-N1-C2-C3 27°; C4-C5-C6-O7 43°; C5-C6-O7-C8 -178°; C6-O7-C8-O9 -67°; O7-C8-O9-C10 -64°", "relative_energy_kj_per_mol": 4.1}
{"conformer": "5", "shape": "H14-N1-C2-C3 27°; C4-C5-C6-O7 68°; C5-C6-O7-C8 61°; C6-O7-C8-O9 62°; O7-C8-O9-C10 66°", "relative_energy_kj_per_mol": 5.9}

## O=C(O)CCOCOCC(F)(F)F

{"conformer": "1", "shape": "O1-C2-O3-H14 0°; O1-C2-C4-C5 1°; C2-C4-C5-O6 -177°; C4-C5-O6-C7 -171°; C5-O6-C7-O8 73°", "relative_energy_kj_per_mol": 0.0}
{"conformer": "2", "shape": "O1-C2-O3-H14 1°; O1-C2-C4-C5 -134°; C2-C4-C5-O6 58°; C4-C5-O6-C7 -174°; C5-O6-C7-O8 -67°", "relative_energy_kj_per_mol": 0.8}
{"conformer": "3", "shape": "O1-C2-O3-H14 0°; O1-C2-C4-C5 26°; C2-C4-C5-O6 69°; C4-C5-O6-C7 -176°; C5-O6-C7-O8 -69°", "relative_energy_kj_per_mol": 4.2}
{"conformer": "4", "shape": "O1-C2-O3-H14 0°; O1-C2-C4-C5 2°; C2-C4-C5-O6 -176°; C4-C5-O6-C7 -86°; C5-O6-C7-O8 -69°", "relative_energy_kj_per_mol": 5.4}

## O=C(O)CCOCOCCCl

{"conformer": "1", "shape": "O1-C2-O3-H12 1°; O1-C2-C4-C5 18°; C2-C4-C5-O6 68°; C4-C5-O6-C7 -178°; C5-O6-C7-O8 60°", "relative_energy_kj_per_mol": 0.0}
{"conformer": "2", "shape": "O1-C2-O3-H12 0°; O1-C2-C4-C5 29°; C2-C4-C5-O6 69°; C4-C5-O6-C7 -169°; C5-O6-C7-O8 -65°", "relative_energy_kj_per_mol": 0.7}
{"conformer": "3", "shape": "O1-C2-O3-H12 -1°; O1-C2-C4-C5 -33°; C2-C4-C5-O6 -67°; C4-C5-O6-C7 -180°; C5-O6-C7-O8 70°", "relative_energy_kj_per_mol": 2.5}
{"conformer": "4", "shape": "O1-C2-O3-H12 9°; O1-C2-C4-C5 -110°; C2-C4-C5-O6 65°; C4-C5-O6-C7 -144°; C5-O6-C7-O8 76°", "relative_energy_kj_per_mol": 3.3}
{"conformer": "5", "shape": "O1-C2-O3-H12 0°; O1-C2-C4-C5 -3°; C2-C4-C5-O6 173°; C4-C5-O6-C7 90°; C5-O6-C7-O8 -72°", "relative_energy_kj_per_mol": 8.1}

## O=C(O)CCOCOCCl

{"conformer": "1", "shape": "O1-C2-O3-H11 4°; O1-C2-C4-C5 -128°; C2-C4-C5-O6 76°; C4-C5-O6-C7 -96°; C5-O6-C7-O8 76°", "relative_energy_kj_per_mol": 0.0}
{"conformer": "2", "shape": "O1-C2-O3-H11 0°; O1-C2-C4-C5 0°; C2-C4-C5-O6 172°; C4-C5-O6-C7 86°; C5-O6-C7-O8 -76°", "relative_energy_kj_per_mol": 3.4}
{"conformer": "3", "shape": "O1-C2-O3-H11 -177°; O1-C2-C4-C5 131°; C2-C4-C5-O6 66°; C4-C5-O6-C7 -179°; C5-O6-C7-O8 67°; hydrogen bond O3-H···O6 1.86 Å", "relative_energy_kj_per_mol": 6.7}
{"conformer": "4", "shape": "O1-C2-O3-H11 1°; O1-C2-C4-C5 26°; C2-C4-C5-O6 70°; C4-C5-O6-C7 -158°; C5-O6-C7-O8 -66°", "relative_energy_kj_per_mol": 7.1}
{"conformer": "5", "shape": "O1-C2-O3-H11 0°; O1-C2-C4-C5 0°; C2-C4-C5-O6 -178°; C4-C5-O6-C7 176°; C5-O6-C7-O8 70°", "relative_energy_kj_per_mol": 9.2}